# Calculated isomers of C11H11FO (gas phase, 298.15 K, ±0.2 kcal/mol)

isomer: relative enthalpy (kcal/mol)
OC/C=C/C=C/c1ccc(F)cc1: 0.0
OC/C=C\C=C\c1ccc(F)cc1: 1.7
OC/C=C/C=C\c1ccc(F)cc1: 2.5
OC/C=C\C=C/c1ccc(F)cc1: 4.1